Distorted molecules, computed positions (Å), displacements from the relaxed shape (Å), forces (eV/Å, ±0.009) and work on the way back, half of force times distance (eV). Atoms in the order of the SMILES, hydrogens last

# c1ccc(-c2cccs2)nc1

atom x y z dx dy dz Fx Fy Fz work
C1 0.460 -0.756 3.047 0.000 0.000 0.000 -1.575 -1.629 -1.164 0.000
C2 1.072 0.351 2.471 0.000 0.000 0.000 0.407 1.270 -1.526 0.000
C3 0.829 0.634 1.138 0.000 0.000 0.000 0.921 0.257 2.164 0.000
C4 -0.023 -0.204 0.414 0.000 0.000 0.000 1.978 5.003 -5.049 0.000
C5 -0.315 0.031 -1.000 0.000 0.000 0.000 1.025 2.306 -2.001 0.000
C6 0.142 1.028 -1.827 0.000 0.000 0.000 -0.093 -0.142 0.010 0.000
C7 -0.362 0.919 -3.147 0.000 0.000 0.000 -0.100 -0.004 -0.273 0.000
C8 -1.193 -0.157 -3.293 0.000 0.000 0.000 0.106 0.173 -0.054 0.000
S9 -1.366 -1.041 -1.841 0.000 0.000 0.000 -0.021 0.058 -0.196 0.000
N10 -0.693 -1.193 0.581 -0.074 0.077 -0.385 -1.935 -7.528 10.694 2.277
C11 -0.375 -1.529 2.251 0.000 0.000 0.000 -0.473 0.372 -2.185 0.000
H12 0.623 -1.016 4.082 0.000 0.000 0.000 -0.074 -0.101 0.023 0.000
H13 1.729 0.982 3.052 0.000 0.000 0.000 0.013 0.027 -0.014 0.000
H14 1.291 1.487 0.663 0.000 0.000 0.000 -0.101 -0.110 -0.071 0.000
H15 0.814 1.809 -1.506 0.000 0.000 0.000 0.015 0.015 0.011 0.000
H16 -0.123 1.604 -3.946 0.000 0.000 0.000 -0.005 -0.007 -0.004 0.000
H17 -1.712 -0.474 -4.182 0.000 0.000 0.000 0.002 0.009 -0.016 0.000
H18 -0.874 -2.399 2.659 0.000 0.000 0.000 -0.090 0.033 -0.347 0.000

Sum of the work: 2.277 eV. Energy above the relaxed shape: 2.882 eV

# C=CC/C=C\[C@@H]1C[C@@H]1c1ccc(OC)cc1

atom x y z dx dy dz Fx Fy Fz work
C1 3.409 -0.416 0.157 0.000 0.000 0.000 0.002 0.001 -0.015 0.000
C2 3.759 0.283 1.236 0.000 0.000 0.000 -0.009 -0.004 0.009 0.000
C3 2.874 0.553 2.425 0.000 0.000 0.000 -0.002 -0.023 0.018 0.000
C4 1.578 -0.197 2.395 0.000 0.000 0.000 -0.054 -0.034 0.001 0.000
C5 0.377 0.306 2.088 0.000 0.000 0.000 0.251 -0.039 0.648 0.000
C6 0.080 1.706 1.738 0.000 0.000 0.000 0.845 -1.389 1.453 0.000
C7 -1.335 2.207 1.897 0.000 0.000 0.000 -1.439 -0.719 2.169 0.000
C8 -0.847 1.810 0.629 -0.056 -0.180 0.108 2.619 7.360 -4.892 1.000
C9 -1.259 0.873 -0.345 0.000 0.000 0.000 -1.100 -2.340 -0.423 0.000
C10 -0.371 0.266 -1.227 0.000 0.000 0.000 0.115 0.014 -0.048 0.000
C11 -0.766 -0.775 -2.065 0.000 0.000 0.000 -0.034 0.162 0.028 0.000
C12 -2.083 -1.227 -2.017 0.000 0.000 0.000 -0.030 -0.021 0.011 0.000
O13 -2.577 -2.238 -2.782 0.000 0.000 0.000 0.000 -0.006 0.002 0.000
C14 -1.677 -2.861 -3.676 0.000 0.000 0.000 0.004 -0.017 0.003 0.000
C15 -2.987 -0.630 -1.139 0.000 0.000 0.000 -0.056 0.109 -0.053 0.000
C16 -2.575 0.408 -0.317 0.000 0.000 0.000 -0.146 -0.280 -0.320 0.000
H17 2.424 -0.853 0.064 0.000 0.000 0.000 0.000 -0.001 0.003 0.000
H18 4.105 -0.564 -0.657 0.000 0.000 0.000 0.002 0.004 0.002 0.000
H19 4.756 0.706 1.289 0.000 0.000 0.000 0.011 0.004 -0.001 0.000
H20 2.702 1.629 2.494 0.000 0.000 0.000 0.010 0.012 0.006 0.000
H21 3.427 0.284 3.329 0.000 0.000 0.000 -0.009 0.013 -0.014 0.000
H22 1.641 -1.258 2.607 0.000 0.000 0.000 0.016 -0.012 -0.051 0.000
H23 -0.468 -0.373 2.072 0.000 0.000 0.000 -0.021 -0.006 -0.017 0.000
H24 0.866 2.425 1.912 0.000 0.000 0.000 -0.048 0.013 -0.408 0.000
H25 -1.485 3.220 2.237 0.000 0.000 0.000 -0.082 0.057 -0.425 0.000
H26 -2.053 1.490 2.268 0.000 0.000 0.000 0.020 0.018 0.688 0.000
H27 -0.511 2.888 -0.015 0.000 0.000 0.000 -0.889 -2.828 1.539 0.000
H28 0.658 0.605 -1.258 0.000 0.000 0.000 0.013 -0.028 0.042 0.000
H29 -0.046 -1.220 -2.733 0.000 0.000 0.000 0.015 0.007 -0.011 0.000
H30 -1.293 -2.150 -4.409 0.000 0.000 0.000 -0.001 -0.005 0.004 0.000
H31 -0.841 -3.317 -3.141 0.000 0.000 0.000 -0.009 0.003 -0.009 0.000
H32 -2.245 -3.634 -4.183 0.000 0.000 0.000 0.008 0.014 0.005 0.000
H33 -4.005 -0.992 -1.119 0.000 0.000 0.000 -0.010 -0.005 -0.010 0.000
H34 -3.288 0.866 0.354 0.000 0.000 0.000 0.005 -0.030 0.062 0.000

Sum of the work: 1.000 eV. Energy above the relaxed shape: 1.132 eV